## Calculated enthalpies of isomers of C10H11F3N2O6S (gas phase, 298.15 K, from a machine-learned potential, ±0.9 kcal/mol)

| isomer | relative enthalpy (kcal/mol) |
| --- | --- |
| O=[N+]([O-])[C@@H]1CC[C@@H](S(=O)(=O)Nc2coc(C(F)(F)F)c2)[C@H]1O | 0.0 |
| O=[N+]([O-])c1cc(S(=O)(=O)N[C@@H]2CCC[C@@H]2OC(F)(F)F)co1 | 8.2 |